## Calculated bond dissociation enthalpies of NCc1ccc2cc(Br)oc2c1 (gas phase, 298.15 K, from a machine-learned potential, ±2 kJ/mol)

bond	radicals formed	bond dissociation enthalpy (kJ/mol)
C-N	amino radical, [NH2] + [CH2]c1ccc2cc(Br)oc2c1	303
C-H	N[CH]c1ccc2cc(Br)oc2c1 + hydrogen atom, [H]	335
C-Br	NCc1ccc2c[c]oc2c1 + bromine atom, [Br]	359
C-C	[CH2]N + Brc1cc2cc[c]cc2o1	400
N-H	[NH]Cc1ccc2cc(Br)oc2c1 + hydrogen atom, [H]	419
C-H	NCc1[c]cc2cc(Br)oc2c1 + hydrogen atom, [H]	472
C-H	NCc1c[c]c2cc(Br)oc2c1 + hydrogen atom, [H]	475
C-H	NCc1[c]c2oc(Br)cc2cc1 + hydrogen atom, [H]	482
C-H	NCc1ccc2[c]c(Br)oc2c1 + hydrogen atom, [H]	507